Reaction enthalpies from bond strengths, computed (gas phase, 298.15 K, bond dissociation enthalpies in kcal/mol, machine-learned potential, ±0.5 kcal/mol)

COC=CC(=O)OCCN + hydrogen sulfide (S) -> COC=CC(=O)OCS + methylamine (CN): ΔH 6.3 kcal/mol
  broken: C-C in COC=CC(=O)OCCN 82.3, S-H in hydrogen sulfide (S) 90.9
  formed: C-S in COC=CC(=O)OCS 74.2, C-H in methylamine (CN) 92.7